Bonds broken and formed, computed (isolated molecules, 298.15 K, bond dissociation enthalpies in kJ/mol, ±1.9 kJ/mol)

C#CCCN=C=O + O -> C#CO + CCN=C=O
Broken: C-C in C#CCCN=C=O 528, O-H in O 496
Formed: C-O in C#CO 512, C-H in CCN=C=O 429
ΔH = 1024 - 941 = 83 kJ/mol